## Conformers (calculated, gas phase, atoms numbered as in the SMILES, hydrogens last, ±0.4 kJ/mol)

### CC(=O)O/C=C/OCCc1ccccc1

conformer	shape	ΔE (kJ/mol)
1	C1-C2-O4-C5 179°; C2-O4-C5-C6 173°; C5-C6-O7-C8 0°; C6-O7-C8-C9 179°; O7-C8-C9-C10 179°	0.0
2	C1-C2-O4-C5 179°; C2-O4-C5-C6 177°; C5-C6-O7-C8 -1°; C6-O7-C8-C9 -179°; O7-C8-C9-C10 67°	1.4
3	C1-C2-O4-C5 -180°; C2-O4-C5-C6 174°; C5-C6-O7-C8 2°; C6-O7-C8-C9 78°; O7-C8-C9-C10 59°	6.4
4	C1-C2-O4-C5 180°; C2-O4-C5-C6 -170°; C5-C6-O7-C8 -150°; C6-O7-C8-C9 72°; O7-C8-C9-C10 62°	8.5
5	C1-C2-O4-C5 -179°; C2-O4-C5-C6 -178°; C5-C6-O7-C8 149°; C6-O7-C8-C9 175°; O7-C8-C9-C10 180°	8.6

### CC(=O)O/C=C\OCCc1ccccc1

conformer	shape	ΔE (kJ/mol)
1	C1-C2-O4-C5 179°; C2-O4-C5-C6 179°; C5-C6-O7-C8 -168°; C6-O7-C8-C9 93°; O7-C8-C9-C10 -64°	0.0
2	C1-C2-O4-C5 -180°; C2-O4-C5-C6 -177°; C5-C6-O7-C8 168°; C6-O7-C8-C9 179°; O7-C8-C9-C10 179°	0.0
3	C1-C2-O4-C5 180°; C2-O4-C5-C6 -179°; C5-C6-O7-C8 -165°; C6-O7-C8-C9 76°; O7-C8-C9-C10 179°	0.2
4	C1-C2-O4-C5 -178°; C2-O4-C5-C6 -179°; C5-C6-O7-C8 -173°; C6-O7-C8-C9 -170°; O7-C8-C9-C10 68°	0.7